Enthalpies of isomers, computed (gas phase, 298.15 K)

C14H14N2O2 (±0.3 kcal/mol)

isomer	relative enthalpy (kcal/mol)
C=C(CO/C=C\c1ccc(C#N)cc1)NC(C)=O	0.0
C=C(CO/C=C/c1ccc(C#N)cc1)NC(C)=O	0.6

C8H7FN5O2PS (±0.3 kcal/mol)

isomer	relative enthalpy (kcal/mol)
CP(C)/C(=N/c1snc(C=O)c1F)c1nnon1	0.0
CP(C)/C(=N\c1snc(C=O)c1F)c1nnon1	1.3

C7H12N2O3 (±0.5 kcal/mol)

isomer	relative enthalpy (kcal/mol)
CO/C(CC(C)=O)=N/CC(N)=O	0.0
CC(C)/C=N/OC(=O)CC(N)=O	16.4
CCCC(=O)O/N=C/NC(C)=O	18.6
CC/C=N/OC(=O)CNC(C)=O	21.6
CN(C)/C=N/OC(=O)C[C@H]1CO1	69.0
CN(C)CC(=O)O/N=C/[C@H]1CO1	79.9
C=C(C)C/N=C(\C[N+](=O)[O-])OC	90.2
CO/C(C[N+](=O)[O-])=N/CC1CC1	99.9

C10H16BN6O5P (±0.3 kcal/mol)

isomer	relative enthalpy (kcal/mol)
C[P@](CC(N)=O)[C@H]1C[C@@H]1N[C@@H](O)Oc1nc(B(O)O)n(C#N)n1	0.0
C[P@](CC(N)=O)[C@H]1C[C@@H]1N[C@H](O)Oc1nc(B(O)O)n(C#N)n1	1.2
C[P@](CC(N)=O)[C@H]1C[C@H]1N[C@H](O)Oc1nc(B(O)O)n(C#N)n1	2.6
C[P@](CC(N)=O)[C@H]1C[C@H]1N[C@@H](O)Oc1nc(B(O)O)n(C#N)n1	5.9

C8H7N5 (±0.2 kcal/mol)

isomer	relative enthalpy (kcal/mol)
C(=N\c1nn[nH]n1)/c1ccccc1	0.0
C(=N/c1nn[nH]n1)/c1ccccc1	6.9

C8H10F3N5O (±0.3 kcal/mol)

isomer	relative enthalpy (kcal/mol)
C[C@H](N)c1nc(C(F)(F)F)nc(N)c1/C=N/O	0.0
C[C@H](N)c1nc(C(F)(F)F)nc(N)c1/C=N\O	4.8

C8H12O2Si (±0.2 kcal/mol)

isomer	relative enthalpy (kcal/mol)
CC(=O)O[C@@H]1C=C[C@H]([SiH3])C=C1	0.0
CC(=O)O[C@@H]1C=C[C@@H]([SiH3])C=C1	0.0

C6H10F2O2S (±0.5 kcal/mol)

isomer	relative enthalpy (kcal/mol)
O=C(CCCO)SCC(F)F	0.0
OCCCC(=S)OCC(F)F	15.5